# Enthalpies of homolysis (computed, gas phase, 298.15 K, some bonds left out, ±2 kJ/mol)

## COC1=NNCC1

bond: radicals formed, enthalpy of homolysis (kJ/mol)
- C-O: methoxy radical (C[O]) + [C]1=NNCC1, 446
- C-H: [CH2]OC1=NNCC1 + hydrogen atom ([H]), 415
- C-H: COC1=NN[CH]C1 + hydrogen atom ([H]), 379
- C-H: COC1=NNC[CH]1 + hydrogen atom ([H]), 357
- N-H: COC1=N[N]CC1 + hydrogen atom ([H]), 349
- C-O: methyl radical ([CH3]) + [O]C1=NNCC1, 216

## COC(=O)CC(=O)OC(C)CC=O

- C-H: [CH2]C(CC=O)OC(=O)CC(=O)OC + hydrogen atom ([H]), 431
- C-O: COC(=O)C[C]=O + CC([O])CC=O, 423
- C-O: methoxy radical (C[O]) + CC(CC=O)OC(=O)C[C]=O, 422
- C-H: [CH2]OC(=O)CC(=O)OC(C)CC=O + hydrogen atom ([H]), 419
- C-H: COC(=O)CC(=O)O[C](C)CC=O + hydrogen atom ([H]), 417
- C-H: COC(=O)[CH]C(=O)OC(C)CC=O + hydrogen atom ([H]), 406
- C-H: COC(=O)CC(=O)OC(C)[CH]C=O + hydrogen atom ([H]), 389
- C-O: COC(=O)CC([O])=O + C[CH]CC=O, 384
- C-C: COC(=O)CC(=O)O[CH]CC=O + methyl radical ([CH3]), 380
- C-H: COC(=O)CC(=O)OC(C)C[C]=O + hydrogen atom ([H]), 376
- C-O: methyl radical ([CH3]) + CC(CC=O)OC(=O)CC([O])=O, 371
- C-C: CO[C]=O + [CH2]C(=O)OC(C)CC=O, 369
- C-C: [CH2]C(=O)OC + CC(CC=O)O[C]=O, 366
- C-C: [CH2]C(C)OC(=O)CC(=O)OC + formyl radical ([CH]=O), 353
- C-C: C[CH]OC(=O)CC(=O)OC + [CH2]C=O, 345

## O=C(CCO)OCC(F)(F)F

- C-F: O=C(CCO)OC[C](F)F + fluorine atom ([F]), 533
- O-H: [O]CCC(=O)OCC(F)(F)F + hydrogen atom ([H]), 450
- C-O: O=[C]CCO + [O]CC(F)(F)F, 421
- C-H: O=C(CCO)O[CH]C(F)(F)F + hydrogen atom ([H]), 419
- C-C: O=[C]OCC(F)(F)F + [CH2]CO, 408
- C-H: O=C([CH]CO)OCC(F)(F)F + hydrogen atom ([H]), 403
- C-C: [CH2]OC(=O)CCO + F[C](F)F, 403
- C-O: [CH2]CC(=O)OCC(F)(F)F + hydroxyl radical ([OH]), 402
- C-H: O=C(C[CH]O)OCC(F)(F)F + hydrogen atom ([H]), 399
- C-O: [O]C(=O)CCO + [CH2]C(F)(F)F, 373
- C-C: [CH2]C(=O)OCC(F)(F)F + [CH2]O, 357

## NC(CO)C(=O)OCC=O

- O-H: NC(C[O])C(=O)OCC=O + hydrogen atom ([H]), 448
- N-H: [NH]C(CO)C(=O)OCC=O + hydrogen atom ([H]), 427
- C-O: NC([C]=O)CO + [O]CC=O, 420
- C-O: [CH2]C(N)C(=O)OCC=O + hydroxyl radical ([OH]), 406
- C-H: NC([CH]O)C(=O)OCC=O + hydrogen atom ([H]), 394
- C-H: NC(CO)C(=O)OC[C]=O + hydrogen atom ([H]), 376
- C-C: N[CH]CO + O=[C]OCC=O, 375
- C-H: NC(CO)C(=O)O[CH]C=O + hydrogen atom ([H]), 374
- C-N: amino radical ([NH2]) + O=CCOC(=O)[CH]CO, 346
- C-H: N[C](CO)C(=O)OCC=O + hydrogen atom ([H]), 341
- C-C: [CH2]OC(=O)C(N)CO + formyl radical ([CH]=O), 340
- C-C: N[CH]C(=O)OCC=O + [CH2]O, 291

## C#CC(N)C(=O)OCC

- C-H: [C]#CC(N)C(=O)OCC + hydrogen atom ([H]), 556
- C-H: C#CC(N)C(=O)OC[CH2] + hydrogen atom ([H]), 431
- N-H: C#CC([NH])C(=O)OCC + hydrogen atom ([H]), 430
- C-C: [C]#C + CCOC(=O)[CH]N, 427
- C-O: C#CC(N)[C]=O + CC[O], 419
- C-H: C#CC(N)C(=O)O[CH]C + hydrogen atom ([H]), 411
- C-C: C#CC(N)C(=O)O[CH2] + methyl radical ([CH3]), 380
- C-C: C#C[CH]N + CCO[C]=O, 303
- C-H: C#C[C](N)C(=O)OCC + hydrogen atom ([H]), 300
- C-N: C#C[CH]C(=O)OCC + amino radical ([NH2]), 295

## O=C1OCC(c2ccc(Cl)cc2)C1C(F)F

- C-F: O=C1OCC(c2ccc(Cl)cc2)C1[CH]F + fluorine atom ([F]), 505
- C-H: O=C1OCC(c2c[c]c(Cl)cc2)C1C(F)F + hydrogen atom ([H]), 480
- C-H: O=C1OCC(c2[c]cc(Cl)cc2)C1C(F)F + hydrogen atom ([H]), 469
- C-H: O=C1OCC(c2ccc(Cl)cc2)C1[C](F)F + hydrogen atom ([H]), 431
- C-C: O=C1OC[CH]C1C(F)F + Clc1cc[c]cc1, 427
- C-H: O=C1O[CH]C(c2ccc(Cl)cc2)C1C(F)F + hydrogen atom ([H]), 407
- C-Cl: O=C1OCC(c2cc[c]cc2)C1C(F)F + chlorine atom ([Cl]), 406
- C-H: O=C1OCC(c2ccc(Cl)cc2)[C]1C(F)F + hydrogen atom ([H]), 402
- C-H: O=C1OC[C](c2ccc(Cl)cc2)C1C(F)F + hydrogen atom ([H]), 374
- C-C: O=C1[CH]C(c2ccc(Cl)cc2)CO1 + F[CH]F, 373